**Dissociation curves (computed, gas phase, molecules kept rigid in the shapes that they have in contact, zero with the same shapes far apart, machine-learned potential, ±0.4 kJ/mol)**

N#C/C=C/C=O and tetrahydrofuran, C1CCOC1, C···O:

distance (Å),interaction energy (kJ/mol)
2.36,-14.0
2.56,-24.0
2.76,-26.3
2.96,-24.9
3.16,-22.1
3.46,-17.5
3.76,-13.5
4.26,-8.7
4.76,-5.9
5.76,-2.9
6.76,-1.7
8.76,-0.6

CCC(C)CC and methylamine, CN, C···C:

distance (Å),interaction energy (kJ/mol)
3.48,-4.6
3.68,-8.3
3.88,-9.2
4.08,-8.7
4.28,-7.5
4.58,-5.7
4.88,-4.1
5.38,-2.3
5.88,-1.3
6.88,-0.5
7.88,-0.2
9.88,0.0